# Geometry (computed, gas phase, Å, at the energy minimum)

18
C7H8N2O
C 0.8507 0.5200 -0.8531
H 0.6207 -3.9870 -0.0794
N -3.9404 2.9891 0.0211
H 1.4914 -3.3582 -1.5728
C 1.2165 -3.2080 -0.5363
N -0.6355 2.1213 0.0581
C 1.4053 -0.7005 -0.9072
H 1.1358 1.2731 -1.5749
H -0.4491 0.2445 0.9013
C -2.9045 2.7666 0.4818
H 0.4557 -1.6753 0.8224
C -1.6028 2.4609 1.0874
H -1.7468 1.6650 1.8263
O 2.2439 -2.6673 0.2870
H 2.1466 -0.9058 -1.6702
C -0.1424 0.9459 0.1206
C 1.1134 -1.8380 -0.0210
H -1.2584 3.3538 1.6089

Structure: N#CC/N=C/C=C\[C@H]1CO1

18
C7H8N2O
N -3.8738 -3.5633 1.3858
H 3.3305 2.0622 0.0385
N -2.0281 -0.8015 0.5405
H 0.2520 2.3697 -0.2490
O 1.9540 2.5977 -1.4838
C 0.2469 -0.4301 -0.3167
C -2.9721 -2.9608 0.9879
H -1.2813 1.0258 0.2446
C -1.8007 -2.2402 0.4770
C 1.1944 1.8968 -0.4884
C -1.0700 -0.0363 0.1771
C 2.4220 2.6234 -0.1411
H 2.1746 0.0439 -0.9873
C 1.2340 0.4317 -0.6136
H -0.9377 -2.5422 1.0747
H 0.4429 -1.4841 -0.4563
H -1.6271 -2.5717 -0.5494
H 2.3394 3.5789 0.3595

Structure: N#CC/N=C\C=C/[C@H]1CO1